Calculated bond lengths and angles (gas phase, atoms numbered as in the SMILES, hydrogens last)

**CC(C)c1ccc(C2CC2)[nH]1**

bond: length (Å)
- C1-C2: 1.529
- C2-C3: 1.529
- C2-C4: 1.495
- C4:C5: 1.373
- C5:C6: 1.425
- C6:C7: 1.373
- C7-C8: 1.473
- C8-C9: 1.500
- C9-C10: 1.501
- C7:N11: 1.376
- N11:C4: 1.374
- C10-C8: 1.512

angle: value (degrees)
- C1-C2-C3: 110.6
- C1-C2-C4: 111.9
- C3-C2-C4: 111.7
- C2-C4-C5: 130.8
- C2-C4-N11: 122.2
- C5-C4-N11: 106.9
- C4-C5-C6: 107.8
- C5-C6-C7: 107.6
- C6-C7-C8: 131.7
- C6-C7-N11: 107.0
- C8-C7-N11: 121.2
- C7-C8-C9: 119.1
- C7-C8-C10: 119.7
- C9-C8-C10: 59.8

**CC(C)c1ccc(C2CCC2)[nH]1**

bond: length (Å)
- C1-C2: 1.529
- C2-C3: 1.529
- C2-C4: 1.495
- C4:C5: 1.373
- C5:C6: 1.424
- C6:C7: 1.374
- C7-C8: 1.480
- C8-C9: 1.552
- C9-C10: 1.543
- C10-C11: 1.543
- C7:N12: 1.376
- N12:C4: 1.375
- C11-C8: 1.552

angle: value (degrees)
- C1-C2-C3: 110.6
- C1-C2-C4: 111.8
- C3-C2-C4: 111.9
- C2-C4-C5: 130.8
- C2-C4-N12: 122.2
- C5-C4-N12: 107.0
- C4-C5-C6: 107.7
- C5-C6-C7: 107.8
- C6-C7-C8: 131.1
- C6-C7-N12: 106.9
- C8-C7-N12: 122.0
- C7-C8-C9: 120.5
- C7-C8-C11: 120.5
- C9-C8-C11: 87.4

**CC(C)c1ccc(CC(=O)O)[nH]1**

bond: length (Å)
- C1-C2: 1.522
- C2-C3: 1.530
- C2-C4: 1.497
- C4:C5: 1.376
- C5:C6: 1.424
- C6:C7: 1.372
- C7-C8: 1.492
- C8-C9: 1.506
- C9=O10: 1.206
- C9-O11: 1.343
- C7:N12: 1.370
- N12:C4: 1.372

angle: value (degrees)
- C1-C2-C3: 110.5
- C1-C2-C4: 111.0
- C3-C2-C4: 111.1
- C2-C4-C5: 131.7
- C2-C4-N12: 121.1
- C5-C4-N12: 107.1
- C4-C5-C6: 107.7
- C5-C6-C7: 107.3
- C6-C7-C8: 129.8
- C6-C7-N12: 107.6
- C8-C7-N12: 122.5
- C7-C8-C9: 113.9
- C8-C9-O10: 125.4
- C8-C9-O11: 112.2

**CC(C)c1ccc(CO)[nH]1**

bond: length (Å)
- C1-C2: 1.529
- C2-C3: 1.529
- C2-C4: 1.495
- C4:C5: 1.375
- C5:C6: 1.424
- C6:C7: 1.373
- C7-C8: 1.485
- C8-O9: 1.427
- C7:N10: 1.374
- N10:C4: 1.372

angle: value (degrees)
- C1-C2-C3: 110.7
- C1-C2-C4: 111.8
- C3-C2-C4: 111.6
- C2-C4-C5: 130.8
- C2-C4-N10: 122.1
- C5-C4-N10: 107.1
- C4-C5-C6: 107.8
- C5-C6-C7: 107.4
- C6-C7-C8: 131.5
- C6-C7-N10: 107.3
- C8-C7-N10: 121.2
- C7-C8-O9: 112.6
- C7-N10-C4: 110.4